## Enthalpies of isomers (computed, isolated molecules, 298.15 K)

### C9H13Cl (±1.9 kJ/mol)

isomer,enthalpy above the lowest of these (kJ/mol)
ClCC1=CCC[C@H]1C1CC1,53
C=C[C@H]1CCC=C[C@@H]1CCl,17
C=CC[C@H]1CCC=C[C@H]1Cl,13
C=CC[C@H]1C=CCC[C@@H]1Cl,11
CC[C@@H]1C=C[C@H](CCl)C=C1,7
CC(C)[C@@H]1C=C[C@H](Cl)C=C1,0

### C11H17N3O4S (±3 kJ/mol)

isomer,enthalpy above the lowest of these (kJ/mol)
CCO[C@H](CO)N(C)c1scc(C(N)=O)c1/C=N/O,240
CC(=O)N[C@H]1NC[C@]2(C(=O)OC/C=N/O)C[C@]2(C)S1,229
O=S(=O)(N[C@H]1CCO[C@H]2CCCC[C@H]12)c1ncno1,216
C=Cc1nc(S(=O)(=O)NC(C)(C)C)c(C)n1C(=O)O,44
CCO[C@H]1CC[C@H](C(N)=O)C[C@](C#N)(OC(N)=O)S1,0

### C12H24Si2 (±3 kJ/mol)

isomer,enthalpy above the lowest of these (kJ/mol)
C[Si](C)(C)/C=C/C=C/C=C/[Si](C)(C)C,51
C[Si](C)(C)[C@@H]1C=C[C@@H]([Si](C)(C)C)C=C1,0

### C5H7ClO (±0.7 kJ/mol)

isomer,enthalpy above the lowest of these (kJ/mol)
C/C=C\C(=O)CCl,9
C/C=C/C(=O)CCl,0

### C7H14ClN (±0.8 kJ/mol)

isomer,enthalpy above the lowest of these (kJ/mol)
C/N=C(/CCl)C(C)(C)C,19
C/N=C(\CCl)C(C)(C)C,0

### C10H18N6O3S (±4 kJ/mol)

isomer,enthalpy above the lowest of these (kJ/mol)
CCOC1(Sc2cnnn2C(=O)OCNC)NCCN1,113
CO[C@H]1O[C@@H](N(C)c2nnsn2)CCN(C=O)C[C@H]1N,72
NCc1nnc(O)cc1N[C@H]1CC[C@@H](S(N)(=O)=O)NC1,0

### C15H21N3O4S2 (±1.4 kJ/mol)

isomer,enthalpy above the lowest of these (kJ/mol)
C[C@H](O[C@]1(OCc2ccccc2)NC[C@@H]2CSCS[C@H]2N1)[N+](=O)[O-],21
C[C@H](O[C@@]1(OCc2ccccc2)NC[C@H]2CSCS[C@H]2N1)[N+](=O)[O-],15
C[C@H](O[C@]1(OCc2ccccc2)NC[C@H]2CSCS[C@@H]2N1)[N+](=O)[O-],9
C[C@H](O[C@]1(OCc2ccccc2)NC[C@@H]2CSCS[C@@H]2N1)[N+](=O)[O-],0

### C12H16O (±2 kJ/mol)

isomer,enthalpy above the lowest of these (kJ/mol)
C=Cc1cccc(OCC(C)C)c1,87
C=CCc1cccc(CCCO)c1,83
CCCc1cccc(CC(C)=O)c1,0